Bond lengths and angles of C#CCOC(=O)OCc1cccs1, calculated (gas phase, atoms numbered as in the SMILES, hydrogens last)

bond: length (Å)
C1#C2: 1.204
C2-C3: 1.460
C3-O4: 1.434
O4-C5: 1.337
C5=O6: 1.202
C5-O7: 1.330
O7-C8: 1.446
C8-C9: 1.489
C9:C10: 1.369
C10:C11: 1.420
C11:C12: 1.367
C12:S13: 1.708
S13:C9: 1.719

angle: value (degrees)
C1-C2-C3: 179.5
C2-C3-O4: 111.7
C3-O4-C5: 114.0
O4-C5-O6: 125.7
O4-C5-O7: 107.7
O6-C5-O7: 126.6
C5-O7-C8: 114.3
O7-C8-C9: 111.9
C8-C9-C10: 127.8
C8-C9-S13: 121.1
C10-C9-S13: 111.1
C9-C10-C11: 112.7
C10-C11-C12: 112.4
C11-C12-S13: 111.7